Calculated reaction enthalpies from bond strengths (isolated molecules, 298.15 K, bond dissociation enthalpies in kcal/mol, ±0.5 kcal/mol):

CP(C)CC(=O)CCO + hydrogen chloride (Cl) → CP(C)CC(=O)Cl + ethanol (CCO)
Broken: C-C in CP(C)CC(=O)CCO 86.3, Cl-H in hydrogen chloride (Cl) 103.0
Formed: C-Cl in CP(C)CC(=O)Cl 84.2, C-H in ethanol (CCO) 101.9
ΔH = 189.3 - 186.1 = 3.2 kcal/mol